# Bond strengths of CC#CCC(N)(C#N)CF, computed (isolated molecules, 298.15 K, machine-learned potential, ±2 kJ/mol)

bond: radicals formed | bond dissociation enthalpy (kJ/mol)
C-C: [CH3] + [C]#CCC(N)(C#N)CF | 531
C-C: [C]#CC + [CH2]C(N)(C#N)CF | 526
C-F: [CH2]C(N)(C#N)CC#CC + [F] | 471
C-C: CC#CC[C](N)CF + [C]#N | 459
N-H: CC#CCC([NH])(C#N)CF + [H] | 436
C-H: CC#CCC(N)(C#N)[CH]F + [H] | 425
C-H: [CH2]C#CCC(N)(C#N)CF + [H] | 384
C-H: CC#C[CH]C(N)(C#N)CF + [H] | 376
C-N: CC#CC[C](C#N)CF + [NH2] | 337
C-C: CC#CC[C](N)C#N + [CH2]F | 314
C-C: [CH2]C#CC + N#C[C](N)CF | 261